## Bond strengths (calculated, isolated molecules, 298.15 K, ±0.5 kcal/mol)

### N#CC1CC(F)C(=O)O1

bond: radicals formed, bond dissociation enthalpy (kcal/mol)
C-H: N#C[C]1CC(F)C(=O)O1 + [H] (hydrogen atom), 89.2
C-H: N#CC1C[C](F)C(=O)O1 + [H] (hydrogen atom), 93.9
C-H: N#CC1[CH]C(F)C(=O)O1 + [H] (hydrogen atom), 102.2
C-F: N#CC1C[CH]C(=O)O1 + [F] (fluorine atom), 102.8
C-C: [C]#N + O=C1O[CH]CC1F, 111.8

### N#CCOc1cccc(-c2ccccc2)c1

C-O: [CH2]C#N + [O]c1cccc(-c2ccccc2)c1, 55.3
C-H: N#C[CH]Oc1cccc(-c2ccccc2)c1 + [H] (hydrogen atom), 89.0
C-O: N#CC[O] + [c]1cccc(-c2ccccc2)c1, 103.0
C-H: N#CCOc1[c]c(-c2ccccc2)ccc1 + [H] (hydrogen atom), 112.2
C-H: N#CCOc1cccc(-c2c[c]ccc2)c1 + [H] (hydrogen atom), 112.8
C-H: N#CCOc1c[c]cc(-c2ccccc2)c1 + [H] (hydrogen atom), 112.9
C-H: N#CCOc1cccc(-c2[c]cccc2)c1 + [H] (hydrogen atom), 112.9
C-H: N#CCOc1cccc(-c2cc[c]cc2)c1 + [H] (hydrogen atom), 113.0
C-H: N#CCOc1[c]ccc(-c2ccccc2)c1 + [H] (hydrogen atom), 113.4
C-C: [C]#N + [CH2]Oc1cccc(-c2ccccc2)c1, 113.6
C-H: N#CCOc1cc[c]c(-c2ccccc2)c1 + [H] (hydrogen atom), 113.7
C-C: N#CCOc1c[c]ccc1 + [c]1ccccc1 (phenyl radical), 118.7

### NCOC(=O)c1ccnc(S)n1

C-S: NCOC(=O)c1ccn[c]n1 + [SH] (sulfanyl radical), 87.4
C-O: [CH2]N + [O]C(=O)c1ccnc(S)n1, 88.9
S-H: NCOC(=O)c1ccnc([S])n1 + [H] (hydrogen atom), 89.7
C-N: [NH2] (amino radical) + [CH2]OC(=O)c1ccnc(S)n1, 91.0
C-H: N[CH]OC(=O)c1ccnc(S)n1 + [H] (hydrogen atom), 96.6
C-C: NCO[C]=O + Sc1n[c]ccn1, 97.6
C-O: NC[O] + O=[C]c1ccnc(S)n1, 101.1
N-H: [NH]COC(=O)c1ccnc(S)n1 + [H] (hydrogen atom), 104.4
C-H: NCOC(=O)c1c[c]nc(S)n1 + [H] (hydrogen atom), 107.5
C-H: NCOC(=O)c1[c]cnc(S)n1 + [H] (hydrogen atom), 117.0